# Bond dissociation enthalpies of CP(C)C(Oc1occ(Cl)c1S(=O)(=O)NC(C)(C)C)C(N)=O (calculated, gas phase, 298.15 K, ±0.7 kcal/mol)

bond	radicals formed	bond dissociation enthalpy (kcal/mol)
C-H	CP(C)C(Oc1o[c]c(Cl)c1S(=O)(=O)NC(C)(C)C)C(N)=O + hydrogen atom ([H])	122.6
N-H	CP(C)C(Oc1occ(Cl)c1S(=O)(=O)NC(C)(C)C)C([NH])=O + hydrogen atom ([H])	116.5
C-N	CP(C)C([C]=O)Oc1occ(Cl)c1S(=O)(=O)NC(C)(C)C + amino radical ([NH2])	103.3
C-O	CP(C)C([O])C(N)=O + CC(C)(C)NS(=O)(=O)c1[c]occ1Cl	103.2
C-H	[CH2]C(C)(C)NS(=O)(=O)c1c(Cl)coc1OC(C(N)=O)P(C)C + hydrogen atom ([H])	102.8
N-H	CP(C)C(Oc1occ(Cl)c1S(=O)(=O)[N]C(C)(C)C)C(N)=O + hydrogen atom ([H])	102.7
C-Cl	CP(C)C(Oc1oc[c]c1S(=O)(=O)NC(C)(C)C)C(N)=O + chlorine atom ([Cl])	100.4
C-H	[CH2]P(C)C(Oc1occ(Cl)c1S(=O)(=O)NC(C)(C)C)C(N)=O + hydrogen atom ([H])	98.5
C-S	CP(C)C(Oc1[c]c(Cl)co1)C(N)=O + CC(C)(C)N[S](=O)=O	95.1
C-H	CP(C)[C](Oc1occ(Cl)c1S(=O)(=O)NC(C)(C)C)C(N)=O + hydrogen atom ([H])	92.8
C-N	CP(C)C(Oc1occ(Cl)c1S([NH])(=O)=O)C(N)=O + tert-butyl radical (C[C](C)C)	91.9
C-C	CP(C)[CH]Oc1occ(Cl)c1S(=O)(=O)NC(C)(C)C + N[C]=O	86.4
C-C	C[C](C)NS(=O)(=O)c1c(Cl)coc1OC(C(N)=O)P(C)C + methyl radical ([CH3])	84.9
N-S	CP(C)C(Oc1occ(Cl)c1[S](=O)=O)C(N)=O + CC(C)(C)[NH]	77.3
C-P	methyl radical ([CH3]) + C[P]C(Oc1occ(Cl)c1S(=O)(=O)NC(C)(C)C)C(N)=O	75.3
C-P	C[P]C + CC(C)(C)NS(=O)(=O)c1c(Cl)coc1O[CH]C(N)=O	68.2
C-O	CP(C)[CH]C(N)=O + CC(C)(C)NS(=O)(=O)c1c(Cl)coc1[O]	43.4